Isomers of C10H15NO3 (computed, gas phase, 298.15 K, ±0.2 kcal/mol):

| isomer | enthalpy above the lowest of these (kcal/mol) |
| --- | --- |
| COCC/C(=N\Cc1ccco1)OC | 0.0 |
| COCC/C(=N/Cc1ccco1)OC | 3.4 |